Computed conformers (isolated molecules, atoms numbered as in the SMILES, hydrogens last, from a machine-learned potential, ±0.1 kcal/mol)

COC(=O)C[C@H](C)CC(C)(C)C:

{"conformer": "1", "shape": "C1-O2-C3-O4 2°; O2-C3-C5-C6 75°; C3-C5-C6-C7 -172°; C5-C6-C8-C9 -132°; C6-C8-C9-C10 -57°", "delta_e_kcal_per_mol": 0.00}
{"conformer": "2", "shape": "C1-O2-C3-O4 0°; O2-C3-C5-C6 -71°; C3-C5-C6-C7 -67°; C5-C6-C8-C9 -96°; C6-C8-C9-C10 175°", "delta_e_kcal_per_mol": 0.83}
{"conformer": "3", "shape": "C1-O2-C3-O4 0°; O2-C3-C5-C6 -66°; C3-C5-C6-C7 -56°; C5-C6-C8-C9 -139°; C6-C8-C9-C10 -175°", "delta_e_kcal_per_mol": 0.96}
{"conformer": "4", "shape": "C1-O2-C3-O4 1°; O2-C3-C5-C6 -152°; C3-C5-C6-C7 -168°; C5-C6-C8-C9 -172°; C6-C8-C9-C10 161°", "delta_e_kcal_per_mol": 1.07}
{"conformer": "5", "shape": "C1-O2-C3-O4 -1°; O2-C3-C5-C6 137°; C3-C5-C6-C7 -59°; C5-C6-C8-C9 -63°; C6-C8-C9-C10 -40°", "delta_e_kcal_per_mol": 1.50}

COC(=O)C[C@H](C)CC1CC1:

{"conformer": "1", "shape": "C1-O2-C3-O4 2°; O2-C3-C5-C6 -163°; C3-C5-C6-C7 -167°; C5-C6-C8-C9 -170°; C6-C8-C9-C10 149°", "delta_e_kcal_per_mol": 0.00}
{"conformer": "2", "shape": "C1-O2-C3-O4 -2°; O2-C3-C5-C6 155°; C3-C5-C6-C7 -67°; C5-C6-C8-C9 -63°; C6-C8-C9-C10 164°", "delta_e_kcal_per_mol": 0.18}
{"conformer": "3", "shape": "C1-O2-C3-O4 1°; O2-C3-C5-C6 -158°; C3-C5-C6-C7 -173°; C5-C6-C8-C9 57°; C6-C8-C9-C10 -90°", "delta_e_kcal_per_mol": 0.29}
{"conformer": "4", "shape": "C1-O2-C3-O4 -1°; O2-C3-C5-C6 161°; C3-C5-C6-C7 -68°; C5-C6-C8-C9 -175°; C6-C8-C9-C10 -93°", "delta_e_kcal_per_mol": 0.46}
{"conformer": "5", "shape": "C1-O2-C3-O4 -1°; O2-C3-C5-C6 -66°; C3-C5-C6-C7 -56°; C5-C6-C8-C9 -62°; C6-C8-C9-C10 93°", "delta_e_kcal_per_mol": 0.57}

COC(=O)C[C@H](C)CCc1ccccc1:

{"conformer": "1", "shape": "C1-O2-C3-O4 1°; O2-C3-C5-C6 -166°; C3-C5-C6-C7 -169°; C5-C6-C8-C9 -176°; C6-C8-C9-C10 54°", "delta_e_kcal_per_mol": 0.00}
{"conformer": "2", "shape": "C1-O2-C3-O4 -1°; O2-C3-C5-C6 159°; C3-C5-C6-C7 -66°; C5-C6-C8-C9 -177°; C6-C8-C9-C10 58°", "delta_e_kcal_per_mol": 0.22}
{"conformer": "3", "shape": "C1-O2-C3-O4 -2°; O2-C3-C5-C6 161°; C3-C5-C6-C7 -68°; C5-C6-C8-C9 -176°; C6-C8-C9-C10 175°", "delta_e_kcal_per_mol": 0.26}
{"conformer": "4", "shape": "C1-O2-C3-O4 -1°; O2-C3-C5-C6 -67°; C3-C5-C6-C7 -61°; C5-C6-C8-C9 -65°; C6-C8-C9-C10 -58°", "delta_e_kcal_per_mol": 0.30}
{"conformer": "5", "shape": "C1-O2-C3-O4 -1°; O2-C3-C5-C6 -165°; C3-C5-C6-C7 -175°; C5-C6-C8-C9 63°; C6-C8-C9-C10 -74°", "delta_e_kcal_per_mol": 0.36}

COC(=O)C[C@H](C)CF:

{"conformer": "1", "shape": "C1-O2-C3-O4 0°; O2-C3-C5-C6 -170°; C3-C5-C6-C7 -169°; C5-C6-C8-F9 61°", "delta_e_kcal_per_mol": 0.00}
{"conformer": "2", "shape": "C1-O2-C3-O4 0°; O2-C3-C5-C6 179°; C3-C5-C6-C7 63°; C5-C6-C8-F9 -56°", "delta_e_kcal_per_mol": 0.80}
{"conformer": "3", "shape": "C1-O2-C3-O4 0°; O2-C3-C5-C6 -175°; C3-C5-C6-C7 -168°; C5-C6-C8-F9 -178°", "delta_e_kcal_per_mol": 0.83}
{"conformer": "4", "shape": "C1-O2-C3-O4 1°; O2-C3-C5-C6 -120°; C3-C5-C6-C7 51°; C5-C6-C8-F9 -61°", "delta_e_kcal_per_mol": 1.14}